Computed deprotonation enthalpies (isolated molecules, 298.15 K, ±2 kJ/mol):

CC(=O)c1ccccc1S(C)(=O)=O:

{"ion_formed": "[CH2-]C(=O)c1ccccc1S(C)(=O)=O", "atom": "C", "deprotonation_enthalpy_kj_per_mol": 1475.5}
{"ion_formed": "[CH2-]S(=O)(=O)c1ccccc1C(C)=O", "atom": "C", "deprotonation_enthalpy_kj_per_mol": 1507.5}

CC(=O)c1ccccc1[N+](=O)[O-]:

{"ion_formed": "[CH2-]C(=O)c1ccccc1[N+](=O)[O-]", "atom": "C", "deprotonation_enthalpy_kj_per_mol": 1485.0}

CC(C)(C)c1ccccc1CO:

{"ion_formed": "CC(C)(C)c1ccccc1C[O-]", "atom": "O", "deprotonation_enthalpy_kj_per_mol": 1531.9}

CC(C)(C)c1ccccc1N:

{"ion_formed": "CC(C)(C)c1ccccc1[NH-]", "atom": "N", "deprotonation_enthalpy_kj_per_mol": 1512.9}